Distorted molecules, calculated forces (eV/Å, ±0.009) and positions (Å). Atoms in the order of the SMILES, hydrogens last

CN(C)/C=C/c1ccc(C(F)(F)F)cc1:

Energy above the relaxed shape: 1.108 eV

Forces:
C1 -0.796 -1.117 2.033
N2 -0.902 -0.237 -3.298
C3 -1.252 -1.190 -1.015
C4 -1.170 0.392 -0.640
C5 0.996 1.621 0.196
C6 0.148 -0.422 2.773
C7 -0.843 -2.458 1.680
C8 0.504 2.159 -3.397
C9 -1.559 -0.500 -2.625
C10 1.081 1.908 0.478
F11 0.221 -0.970 0.233
F12 0.262 0.190 0.159
F13 -0.721 -0.483 0.334
C14 0.109 -1.634 0.956
C15 -0.111 1.328 -2.402
H16 0.057 0.127 -0.618
H17 1.104 -0.086 -0.215
H18 0.354 0.221 -0.096
H19 0.002 0.759 0.194
H20 0.414 0.274 1.581
H21 1.193 0.890 0.232
H22 0.537 0.325 0.946
H23 -0.403 -1.315 -0.992
H24 1.237 1.756 1.079
H25 -0.308 -0.957 0.647
H26 0.644 1.088 0.664
H27 -0.797 -1.672 1.114

Positions:
C1 0.930 -2.341 3.313
N2 0.272 -1.116 3.045
C3 0.606 0.013 3.861
C4 0.169 -0.893 1.654
C5 0.101 0.305 1.016
C6 -0.111 0.523 -0.482
C7 0.388 1.683 -1.102
C8 0.171 1.850 -2.396
C9 -0.527 0.906 -3.122
C10 -0.841 1.085 -4.626
F11 -1.940 1.864 -4.835
F12 0.154 1.766 -5.230
F13 -0.941 -0.030 -5.323
C14 -1.123 -0.182 -2.549
C15 -0.862 -0.391 -1.173
H16 0.572 -3.160 2.706
H17 1.990 -2.262 3.290
H18 0.634 -2.674 4.324
H19 -0.192 0.712 3.692
H20 0.526 -0.409 4.821
H21 1.559 0.359 3.565
H22 -0.084 -1.765 1.008
H23 0.349 1.246 1.617
H24 0.929 2.311 -0.501
H25 0.546 2.751 -2.948
H26 -1.703 -0.945 -3.139
H27 -1.329 -1.177 -0.703

Br[C@H](CCC1CCC1)c1ccco1:

Energy above the relaxed shape: 0.243 eV

Forces:
Br1 0.050 0.105 0.050
C2 0.477 -0.252 -0.630
C3 -4.901 0.539 3.288
C4 0.691 0.229 -0.495
C5 -0.049 -0.072 0.031
C6 0.000 -0.014 -0.001
C7 -0.014 -0.013 -0.004
C8 0.024 0.001 -0.013
C9 -0.066 -0.117 -0.312
C10 0.048 -0.035 0.029
C11 0.005 0.009 0.031
C12 -0.009 0.001 -0.049
O13 -0.015 0.003 0.014
H14 0.007 0.045 0.076
H15 2.852 -0.227 -2.000
H16 0.847 -0.385 0.030
H17 0.084 0.266 -0.051
H18 -0.025 -0.090 0.021
H19 0.005 -0.013 -0.010
H20 0.008 0.000 -0.013
H21 -0.012 0.005 0.003
H22 -0.002 0.000 -0.002
H23 0.000 0.002 0.001
H24 -0.003 0.007 0.007
H25 -0.004 -0.007 0.007
H26 -0.012 0.007 -0.006
H27 0.011 0.000 -0.011
H28 0.007 0.002 0.009

Positions:
Br1 2.455 3.206 0.300
C2 1.645 1.473 0.799
C3 1.342 0.719 -0.520
C4 0.733 -0.670 -0.167
C5 0.324 -1.393 -1.432
C6 -0.408 -2.749 -1.319
C7 -1.280 -2.326 -2.521
C8 -0.896 -0.861 -2.222
C9 0.512 1.702 1.714
C10 0.362 1.534 3.053
C11 -0.985 1.909 3.357
C12 -1.543 2.276 2.179
O13 -0.648 2.154 1.163
H14 2.435 0.965 1.344
H15 2.153 0.655 -1.107
H16 0.523 1.304 -1.011
H17 -0.134 -0.596 0.495
H18 1.489 -1.253 0.367
H19 1.179 -1.491 -2.104
H20 -0.997 -2.788 -0.401
H21 0.184 -3.658 -1.403
H22 -2.334 -2.591 -2.505
H23 -0.844 -2.663 -3.461
H24 -1.613 -0.397 -1.542
H25 -0.718 -0.192 -3.061
H26 1.120 1.188 3.734
H27 -1.467 1.908 4.318
H28 -2.519 2.629 1.902

C[Si](C)(C)/C=C\C(=O)OCC#N:

Energy above the relaxed shape: 1.256 eV

Forces:
C1 1.954 0.898 -0.454
Si2 -2.534 -3.317 0.811
C3 2.875 0.662 -2.534
C4 -3.011 -0.221 -2.672
C5 0.367 2.393 -0.740
C6 -0.425 -0.150 0.681
C7 0.076 -0.903 -0.037
O8 0.750 -0.629 -0.141
O9 -2.030 0.198 0.226
C10 0.761 2.321 -1.054
C11 -1.874 1.817 8.700
N12 1.517 -1.252 -7.492
H13 0.045 -0.483 -0.229
H14 -0.874 0.275 1.119
H15 -0.029 -0.114 0.131
H16 -0.296 0.619 0.066
H17 -0.448 0.148 0.121
H18 -0.909 0.322 1.528
H19 2.162 0.433 2.133
H20 0.673 0.394 0.029
H21 0.276 -0.234 0.252
H22 -0.189 -0.614 0.073
H23 0.117 -0.516 -0.051
H24 0.315 -1.640 -0.780
H25 0.732 -0.405 0.318

Positions:
C1 -1.206 1.241 -1.715
Si2 0.288 1.622 -0.511
C3 1.137 3.065 -1.064
C4 -0.315 1.830 1.265
C5 1.522 0.151 -0.535
C6 1.426 -1.147 -0.310
C7 0.169 -1.719 0.215
O8 -0.888 -1.159 0.398
O9 0.394 -3.072 0.480
C10 -0.851 -3.758 0.950
C11 -1.051 -3.500 2.342
N12 -1.285 -3.304 3.552
H13 -1.782 2.183 -1.758
H14 -0.720 1.042 -2.728
H15 -1.832 0.410 -1.428
H16 0.510 3.926 -1.143
H17 2.047 3.283 -0.485
H18 1.581 2.871 -2.124
H19 0.474 2.050 1.864
H20 -0.945 0.978 1.577
H21 -0.987 2.709 1.216
H22 2.509 0.552 -0.827
H23 2.295 -1.771 -0.355
H24 -0.663 -4.781 0.893
H25 -1.730 -3.403 0.368